Conformers (computed, gas phase, atoms numbered as in the SMILES, hydrogens last, from a machine-learned potential, ±0.4 kJ/mol)

**O=C(Cc1cnc[nH]1)c1cncnc1**

conformer: shape | relative energy (kJ/mol)
1: O1-C2-C3-C4 -84°; C2-C3-C4-C5 -127°; O1-C2-C9-C10 -12° | 0.00
2: O1-C2-C3-C4 -20°; C2-C3-C4-C5 -148°; O1-C2-C9-C10 6°; hydrogen bond N8-H···O1 2.19 Å | 0.18
3: O1-C2-C3-C4 0°; C2-C3-C4-C5 180°; O1-C2-C9-C10 180°; hydrogen bond N8-H···O1 2.05 Å | 1.67
4: O1-C2-C3-C4 -109°; C2-C3-C4-C5 30°; O1-C2-C9-C10 177° | 10.00

**O=CC[C@H](CBr)c1ccc(C(F)(F)F)cc1**

1: O1-C2-C3-C4 -3°; C2-C3-C4-C5 -68°; C3-C4-C5-Br6 -60°; C3-C4-C7-C8 -145°; C9-C10-C11-F12 40° | 0.00
2: O1-C2-C3-C4 9°; C2-C3-C4-C5 -167°; C3-C4-C5-Br6 64°; C3-C4-C7-C8 -116°; C9-C10-C11-F12 32° | 0.25
3: O1-C2-C3-C4 -2°; C2-C3-C4-C5 -71°; C3-C4-C5-Br6 174°; C3-C4-C7-C8 -120°; C9-C10-C11-F12 -29° | 3.20
4: O1-C2-C3-C4 11°; C2-C3-C4-C5 -163°; C3-C4-C5-Br6 176°; C3-C4-C7-C8 68°; C9-C10-C11-F12 155° | 4.17
5: O1-C2-C3-C4 -130°; C2-C3-C4-C5 -178°; C3-C4-C5-Br6 64°; C3-C4-C7-C8 -128°; C9-C10-C11-F12 33° | 5.79

**NC(=O)c1cc(C2CC2)[nH]n1**

1: H12-N1-C2-O3 4°; N1-C2-C4-C5 -179°; C5-C6-C7-C8 24° | 0.00
2: H12-N1-C2-O3 -1°; N1-C2-C4-C5 180°; C5-C6-C7-C8 34° | 0.30
3: H12-N1-C2-O3 159°; N1-C2-C4-C5 -20°; C5-C6-C7-C8 -30° | 25.72
4: H12-N1-C2-O3 11°; N1-C2-C4-C5 -19°; C5-C6-C7-C8 -88° | 25.84

**N=C(CC(F)F)OCCN**

1: N1-C2-C3-C4 -120°; C2-C3-C4-F5 -178°; N1-C2-O7-C8 1°; C2-O7-C8-C9 -179°; O7-C8-C9-N10 63° | 0.00
2: N1-C2-C3-C4 121°; C2-C3-C4-F5 -63°; N1-C2-O7-C8 -2°; C2-O7-C8-C9 86°; O7-C8-C9-N10 63° | 2.04
3: N1-C2-C3-C4 89°; C2-C3-C4-F5 -72°; N1-C2-O7-C8 -12°; C2-O7-C8-C9 -96°; O7-C8-C9-N10 54° | 2.89
4: N1-C2-C3-C4 -122°; C2-C3-C4-F5 -180°; N1-C2-O7-C8 1°; C2-O7-C8-C9 178°; O7-C8-C9-N10 -180° | 3.10
5: N1-C2-C3-C4 119°; C2-C3-C4-F5 -66°; N1-C2-O7-C8 -5°; C2-O7-C8-C9 -173°; O7-C8-C9-N10 66° | 4.03

**COC(=N)CC=O**

1: C1-O2-C3-N4 0°; O2-C3-C5-C6 -180°; C3-C5-C6-O7 0°; hydrogen bond N4-H···O7 2.08 Å | 0.00
2: C1-O2-C3-N4 -1°; O2-C3-C5-C6 -67°; C3-C5-C6-O7 -131° | 0.40
3: C1-O2-C3-N4 0°; O2-C3-C5-C6 -56°; C3-C5-C6-O7 145° | 3.00
4: C1-O2-C3-N4 4°; O2-C3-C5-C6 79°; C3-C5-C6-O7 6° | 4.05

**OCC[C@H]1CC[C@H]1C1CCC1**

1: H12-O1-C2-C3 176°; O1-C2-C3-C4 -65°; C2-C3-C4-C5 176°; C6-C7-C8-C9 -72° | 0.00
2: H12-O1-C2-C3 -61°; O1-C2-C3-C4 179°; C2-C3-C4-C5 177°; C6-C7-C8-C9 -177° | 0.63
3: H12-O1-C2-C3 62°; O1-C2-C3-C4 180°; C2-C3-C4-C5 68°; C6-C7-C8-C9 180° | 0.85
4: H12-O1-C2-C3 179°; O1-C2-C3-C4 -65°; C2-C3-C4-C5 72°; C6-C7-C8-C9 -180° | 2.05
5: H12-O1-C2-C3 -180°; O1-C2-C3-C4 64°; C2-C3-C4-C5 67°; C6-C7-C8-C9 -71° | 2.62